Computed tautomeric equilibria (isolated molecules, 298.15 K, ±1.5 kJ/mol):

tautomer A     tautomer B     ΔH (A to B) (kJ/mol)  ΔG (A to B) (kJ/mol)  B at equilibrium (%)
CC(C)CCC(=O)O  CC(C)CC=C(O)O  106.0                 103.4                 <1